# Computed reaction enthalpies from bond strengths (isolated molecules, 298.15 K, bond dissociation enthalpies in kcal/mol, machine-learned potential, ±0.5 kcal/mol)

N#CCC=CC=CN + C -> CC=CC=CN + CC#N: ΔH 2.0 kcal/mol
  broken: C-C in N#CCC=CC=CN 95.4, C-H in C 104.7
  formed: C-C in CC=CC=CN 101.8, C-H in CC#N 96.3

ONCC1CCCC1 + ClCl -> Cl + ONC(Cl)C1CCCC1: ΔH -34.4 kcal/mol
  broken: H-C in ONCC1CCCC1 94.9, Cl-Cl in ClCl 57.8
  formed: H-Cl in Cl 103.0, C-Cl in ONC(Cl)C1CCCC1 84.1

C#CCC=NCS + OO -> OCC=NCS + C#CO: ΔH -44.0 kcal/mol
  broken: C-C in C#CCC=NCS 112.5, O-O in OO 50.1
  formed: C-O in OCC=NCS 84.2, C-O in C#CO 122.4

CCC(C)(O)O + ClCl -> CCCl + CC(O)(O)Cl: ΔH -23.8 kcal/mol
  broken: C-C in CCC(C)(O)O 87.9, Cl-Cl in ClCl 57.8
  formed: C-Cl in CCCl 84.7, C-Cl in CC(O)(O)Cl 84.8